A distorted molecule: computed forces (meV/Å, ±9) and positions (Å); atoms in the order of the SMILES, hydrogens last

C=CC/C=C(/c1ccc(F)cc1)C1CC1

Energy above the relaxed shape: 1991 meV

C1: force (1122, -366, 3470); at (-1.512, 0.519, 3.228)
C2: force (-1102, -319, -2483); at (-0.206, 0.593, 3.592)
C3: force (-1182, -1474, 955); at (0.885, 0.622, 2.509)
C4: force (-240, 579, 1031); at (0.479, 0.900, 1.117)
C5: force (-2351, 2531, -2510); at (0.603, 0.022, 0.131)
C6: force (159, 1213, -1697); at (0.102, 0.457, -1.243)
C7: force (2678, -2113, -3567); at (-0.948, 1.417, -1.405)
C8: force (-2013, 1167, 5556); at (-1.305, 1.839, -2.737)
C9: force (23, 625, -4761); at (-0.690, 1.321, -3.755)
F10: force (-371, 120, 197); at (-1.039, 1.711, -5.018)
C11: force (3125, -3617, 30); at (0.333, 0.465, -3.730)
C12: force (-2836, 1713, 2538); at (0.773, 0.018, -2.491)
C13: force (3692, -1783, 867); at (1.043, -1.318, 0.196)
C14: force (5528, -3973, -223); at (0.212, -2.438, -0.261)
C15: force (-3402, 3518, -370); at (0.471, -2.323, 1.184)
H16: force (493, 427, -658); at (-2.285, 0.328, 4.000)
H17: force (-537, 3, -1869); at (-1.799, 0.564, 2.238)
H18: force (-21, -71, 558); at (0.139, 0.556, 4.600)
H19: force (-129, -110, -116); at (1.454, -0.306, 2.591)
H20: force (1811, 1945, 654); at (1.543, 1.351, 2.808)
H21: force (216, -578, -331); at (0.084, 1.916, 0.976)
H22: force (-1420, 1016, 2281); at (-1.425, 1.836, -0.617)
H23: force (165, -12, -625); at (-2.129, 2.540, -2.764)
H24: force (-698, 1248, 1230); at (0.764, -0.041, -4.656)
H25: force (1612, -1392, -411); at (1.513, -0.672, -2.293)
H26: force (-1764, -293, 127); at (2.183, -1.382, 0.043)
H27: force (-4126, 788, -1626); at (-0.658, -2.242, -0.675)
H28: force (-1366, 1929, 593); at (0.804, -3.334, -0.735)
H29: force (1866, -2132, 1427); at (1.110, -2.916, 1.683)
H30: force (1068, -593, -268); at (-0.395, -1.896, 1.754)